## Reaction enthalpies from bond strengths, computed (gas phase, 298.15 K, bond dissociation enthalpies in kcal/mol, ±0.5 kcal/mol)

CCCC=CO + bromine, BrBr → CCCC=C(O)Br + hydrogen bromide, Br; broken C-H in CCCC=CO 109.5, Br-Br in bromine, BrBr 46.0; formed C-Br in CCCC=C(O)Br 79.2, H-Br in hydrogen bromide, Br 87.2; ΔH 155.5 - 166.4 = -10.9 kcal/mol